# Electron affinities of radicals, computed (isolated molecules, 298.15 K, ±0.02 eV)

radical	anion	electron affinity (eV)
COC(=O)[CH]C=CC(F)(F)F	COC(=O)[CH-]C=CC(F)(F)F	2.424
[CH2]C(=O)ON1CC(N(C)C)CC1=O	[CH2-]C(=O)ON1CC(N(C)C)CC1=O	2.280
CC(=O)ON1CC(N(C)C)[CH]C1=O	CC(=O)ON1CC(N(C)C)[CH-]C1=O	2.482
ClC1=NC(C=Nc2cccc3cncnc23)=N[N]1	Clc1nc(C=Nc2cccc3cncnc23)n[n-]1	3.996